## Conformers, calculated (gas phase, atoms numbered as in the SMILES, hydrogens last, from a machine-learned potential, ±0.4 kJ/mol)

### O=C(/C=C(/O)c1ccco1)CS

| conformer | shape | energy above the lowest (kJ/mol) |
| --- | --- | --- |
| 1 | O1-C2-C3-C4 3°; C3-C4-O5-H14 -180°; C3-C4-C6-C7 -3°; O1-C2-C11-S12 103°; C2-C11-S12-H20 -59° | 0.00 |
| 2 | O1-C2-C3-C4 2°; C3-C4-O5-H14 -180°; C3-C4-C6-C7 0°; O1-C2-C11-S12 -1°; C2-C11-S12-H20 2° | 0.38 |
| 3 | O1-C2-C3-C4 5°; C3-C4-O5-H14 -179°; C3-C4-C6-C7 -3°; O1-C2-C11-S12 -102°; C2-C11-S12-H20 -68° | 3.72 |
| 4 | O1-C2-C3-C4 -142°; C3-C4-O5-H14 10°; C3-C4-C6-C7 -157°; O1-C2-C11-S12 40°; C2-C11-S12-H20 -37° | 18.35 |

### O=C(/C=C(\O)c1ccco1)CS

| conformer | shape | energy above the lowest (kJ/mol) |
| --- | --- | --- |
| 1 | O1-C2-C3-C4 0°; C3-C4-O5-H14 0°; C3-C4-C6-C7 179°; O1-C2-C11-S12 50°; C2-C11-S12-H20 -48°; hydrogen bond O5-H···O1 1.63 Å | 0.00 |
| 2 | O1-C2-C3-C4 1°; C3-C4-O5-H14 0°; C3-C4-C6-C7 180°; O1-C2-C11-S12 -98°; C2-C11-S12-H20 -67°; hydrogen bond O5-H···O1 1.65 Å | 1.37 |
| 3 | O1-C2-C3-C4 0°; C3-C4-O5-H14 0°; C3-C4-C6-C7 -180°; O1-C2-C11-S12 0°; C2-C11-S12-H20 -180°; hydrogen bond O5-H···O1 1.67 Å | 4.72 |
| 4 | O1-C2-C3-C4 0°; C3-C4-O5-H14 0°; C3-C4-C6-C7 -180°; O1-C2-C11-S12 -128°; C2-C11-S12-H20 -173°; hydrogen bond O5-H···O1 1.65 Å | 5.85 |
| 5 | O1-C2-C3-C4 0°; C3-C4-O5-H14 0°; C3-C4-C6-C7 -2°; O1-C2-C11-S12 -95°; C2-C11-S12-H20 59°; hydrogen bond O5-H···O1 1.64 Å | 8.02 |